Computed forces (eV/Å, ±0.009) and positions (Å), a distorted molecule. Atoms in the order of the SMILES, hydrogens last

N#CC/C=C/OCOC(F)(F)F:

Energy above the relaxed shape: 2.159 eV

18
forces, positions
N -9.749 -11.482 -0.885 -2.321 -2.100 -2.890
C 10.517 13.387 1.617 -1.626 -1.299 -2.844
C 0.241 -3.936 -0.850 -0.659 -0.109 -2.614
C -1.534 -1.606 2.896 -0.384 0.178 -1.188
C -1.286 -1.625 -8.766 -0.942 -0.472 -0.083
O 1.279 3.305 5.967 -0.825 -0.317 1.138
C -3.272 -3.305 0.709 -0.113 0.976 1.526
O 4.021 1.119 -1.915 1.167 0.767 1.334
C 0.338 -0.609 2.582 1.978 0.088 2.148
F -1.489 0.167 -0.442 3.276 0.302 1.883
F 0.031 0.760 -0.551 1.784 0.413 3.454
F 0.031 -0.447 -0.999 1.757 -1.212 2.155
H -0.778 1.224 -0.608 -0.961 0.711 -3.190
H -0.247 0.644 0.713 0.231 -0.517 -3.167
H 1.158 1.292 -0.243 0.322 0.901 -0.936
H 0.519 0.527 0.085 -1.646 -1.304 -0.312
H -0.280 0.157 1.633 -0.370 1.050 2.536
H 0.502 0.429 -0.941 -0.587 1.775 0.997